## Electron affinities of radicals, computed (gas phase, 298.15 K, from a machine-learned potential, ±0.02 eV)

radical	anion	electron affinity (eV)
CCOc1cccc(C[NH])c1	CCOc1cccc(C[NH-])c1	1.090
CCOc1cccc(C([NH])=O)c1	CCOc1cccc(C([NH-])=O)c1	3.052
CCOc1cccc(C([O])=O)c1	CCOc1cccc(C(=O)[O-])c1	3.615